Vibrations (calculated, gas phase, harmonic)

**C(=C(\Cc1ccccc1)C1CC1)/c1ccncc1, C17H17N**

Frequencies (harmonic, cm-1): 21, 25, 35, 52, 91, 94, 128, 180, 210, 242, 265, 307, 358, 383, 390, 410, 469, 515, 525, 565, 624, 630, 668, 676, 712, 728, 760, 771, 794, 821, 825, 832, 858, 875, 885, 892, 928, 938, 948, 978, 982, 987, 1003, 1005, 1008, 1019, 1050, 1056, 1087, 1091, 1093, 1102, 1109, 1132, 1171, 1176, 1192, 1198, 1204, 1227, 1227, 1235, 1245, 1275, 1312, 1336, 1348, 1363, 1367, 1433, 1445, 1471, 1480, 1489, 1514, 1529, 1532, 1595, 1633, 1644, 1652, 1694, 3037, 3088, 3135, 3139, 3140, 3149, 3169, 3169, 3171, 3171, 3185, 3189, 3195, 3207, 3212, 3228, 3242
Zero-point energy: 7.994 eV
Entropy at 298.15 K (vibrations below 60 cm^-1 counted as 60): 525.3 J/(mol K)
Rotational constants (GHz): 0.904, 0.213, 0.199

**C(=C(/Oc1ccccc1)C1CC1)/c1ccco1, C15H14O2**

Frequencies (harmonic, cm-1): 27, 38, 51, 64, 96, 110, 145, 192, 244, 257, 304, 315, 388, 417, 418, 507, 513, 606, 613, 625, 671, 702, 704, 745, 747, 763, 791, 805, 820, 832, 837, 858, 880, 882, 901, 906, 919, 951, 973, 980, 998, 1017, 1040, 1044, 1055, 1073, 1085, 1099, 1114, 1126, 1156, 1170, 1186, 1190, 1207, 1220, 1252, 1253, 1274, 1323, 1349, 1364, 1400, 1434, 1469, 1492, 1509, 1527, 1533, 1616, 1641, 1648, 1717, 3152, 3156, 3184, 3184, 3191, 3196, 3202, 3209, 3214, 3241, 3254, 3261, 3283, 3291
Zero-point energy: 6.831 eV
Entropy at 298.15 K (vibrations below 60 cm^-1 counted as 60): 507.0 J/(mol K)
Rotational constants (GHz): 0.575, 0.410, 0.275

**C(=C(\Oc1ccccc1)C1CC1)/c1ccco1, C15H14O2**

Frequencies (harmonic, cm-1): 20, 37, 41, 63, 72, 123, 150, 190, 216, 266, 309, 321, 362, 418, 452, 509, 535, 604, 604, 626, 677, 687, 702, 728, 740, 763, 792, 793, 811, 835, 838, 862, 876, 886, 900, 905, 911, 939, 967, 980, 997, 1016, 1033, 1044, 1054, 1075, 1086, 1100, 1104, 1138, 1170, 1184, 1187, 1198, 1209, 1225, 1251, 1266, 1302, 1324, 1334, 1354, 1421, 1430, 1469, 1491, 1506, 1527, 1537, 1605, 1639, 1648, 1717, 3152, 3156, 3184, 3184, 3191, 3203, 3210, 3215, 3238, 3242, 3256, 3259, 3270, 3293
Zero-point energy: 6.832 eV
Entropy at 298.15 K (vibrations below 60 cm^-1 counted as 60): 509.5 J/(mol K)
Rotational constants (GHz): 0.881, 0.268, 0.230